**Bonds broken and formed (calculated, isolated molecules, 298.15 K, bond dissociation enthalpies in kJ/mol, from a machine-learned potential, ±2 kJ/mol)**

C#Cc1cc(C2CC2)no1 + N -> C#CN + c1cc(C2CC2)no1
Broken: C-C in C#Cc1cc(C2CC2)no1 601.5, N-H in N 448.6
Formed: C-N in C#CN 505.5, C-H in c1cc(C2CC2)no1 494.3
ΔH = 1050.1 - 999.8 = 50.3 kJ/mol